# Isomers of C6H10O3Si, computed (isolated molecules, 298.15 K, ±0.5 kcal/mol)

isomer: relative enthalpy (kcal/mol)
- CC(=O)C(=O)/C=C/[C@@H](O)[SiH3]: 9.6
- C=C[C@@H](C=O)OC(=O)C[SiH3]: 0.0
- C=C([SiH3])CO/C=C/C(=O)O: 5.4